# Vibrations (calculated, gas phase, harmonic)

## C#CCC[C@H](C=O)C(C)(C)C, C10H16O

Frequencies (harmonic, cm-1): 30, 56, 74, 94, 169, 207, 221, 260, 272, 294, 301, 318, 329, 348, 378, 400, 433, 484, 558, 640, 648, 673, 740, 814, 861, 907, 945, 953, 954, 963, 1000, 1024, 1036, 1073, 1082, 1141, 1203, 1211, 1249, 1270, 1283, 1329, 1357, 1367, 1402, 1406, 1408, 1428, 1434, 1481, 1487, 1491, 1493, 1498, 1512, 1519, 1526, 1766, 2172, 2943, 3016, 3026, 3030, 3034, 3056, 3069, 3098, 3100, 3103, 3106, 3108, 3114, 3119, 3127, 3464
Zero-point energy: 619 kJ/mol
Entropy at 298.15 K (vibrations below 60 cm^-1 counted as 60): 467.1 J/(mol K)
Rotational constants (GHz): 1.458, 0.765, 0.636

## C#CCC[C@H](C=O)C(F)F, C7H8F2O

Frequencies (harmonic, cm-1): 42, 64, 80, 107, 172, 189, 225, 278, 309, 346, 414, 519, 568, 639, 644, 658, 688, 795, 836, 911, 972, 998, 1034, 1088, 1119, 1136, 1176, 1217, 1250, 1309, 1341, 1374, 1390, 1402, 1424, 1434, 1486, 1493, 1778, 2173, 2982, 3029, 3050, 3065, 3103, 3110, 3117, 3462
Zero-point energy: 359 kJ/mol
Entropy at 298.15 K (vibrations below 60 cm^-1 counted as 60): 428.2 J/(mol K)
Rotational constants (GHz): 1.891, 0.817, 0.716

## C#CCC[C@H](C=O)C1CCC1, C10H14O

Frequencies (harmonic, cm-1): 34, 60, 78, 105, 136, 156, 185, 243, 289, 332, 344, 387, 407, 543, 618, 640, 651, 690, 767, 790, 822, 861, 908, 920, 940, 956, 972, 1001, 1019, 1035, 1084, 1117, 1146, 1168, 1204, 1212, 1224, 1260, 1264, 1268, 1278, 1296, 1299, 1353, 1368, 1381, 1400, 1429, 1482, 1484, 1491, 1492, 1518, 1770, 2171, 2923, 3006, 3040, 3048, 3051, 3056, 3059, 3071, 3097, 3107, 3115, 3119, 3135, 3462
Zero-point energy: 564 kJ/mol
Entropy at 298.15 K (vibrations below 60 cm^-1 counted as 60): 450.3 J/(mol K)
Rotational constants (GHz): 1.481, 0.712, 0.564

## C#CCC[C@H](C=O)[C@H]1CO1, C8H10O2

Frequencies (harmonic, cm-1): 38, 63, 78, 103, 164, 183, 241, 275, 343, 356, 391, 455, 553, 642, 653, 685, 779, 840, 856, 888, 915, 956, 985, 1029, 1067, 1105, 1142, 1153, 1166, 1187, 1213, 1243, 1280, 1291, 1351, 1372, 1397, 1423, 1446, 1484, 1492, 1532, 1776, 2174, 2927, 3034, 3054, 3060, 3099, 3110, 3112, 3124, 3209, 3463
Zero-point energy: 424 kJ/mol
Entropy at 298.15 K (vibrations below 60 cm^-1 counted as 60): 428.9 J/(mol K)
Rotational constants (GHz): 1.670, 0.941, 0.720

## C#CCC[C@H](C=O)[Si](C)(C)C, C9H16OSi

Frequencies (harmonic, cm-1): 25, 38, 70, 94, 121, 141, 157, 159, 176, 182, 197, 215, 226, 254, 284, 308, 339, 351, 533, 606, 639, 648, 649, 681, 701, 706, 723, 760, 770, 823, 860, 863, 870, 880, 942, 983, 1018, 1061, 1123, 1138, 1212, 1254, 1291, 1293, 1300, 1342, 1366, 1392, 1424, 1457, 1460, 1460, 1468, 1472, 1477, 1482, 1489, 1748, 2170, 2920, 3020, 3026, 3028, 3029, 3050, 3053, 3095, 3105, 3108, 3110, 3111, 3112, 3115, 3117, 3463
Zero-point energy: 588 kJ/mol
Entropy at 298.15 K (vibrations below 60 cm^-1 counted as 60): 515.6 J/(mol K)
Rotational constants (GHz): 1.243, 0.616, 0.525

## C#CCC[C@H](C=O)c1ccc(OC)cc1, C13H14O2

Frequencies (harmonic, cm-1): 30, 38, 57, 62, 100, 111, 165, 166, 205, 225, 267, 286, 317, 328, 348, 423, 429, 480, 531, 542, 563, 638, 642, 649, 688, 715, 742, 812, 828, 838, 847, 875, 924, 954, 978, 1027, 1032, 1040, 1056, 1083, 1126, 1129, 1183, 1194, 1200, 1214, 1217, 1250, 1284, 1298, 1333, 1338, 1358, 1366, 1390, 1418, 1457, 1480, 1482, 1488, 1507, 1518, 1554, 1628, 1662, 1772, 2171, 2930, 3022, 3029, 3048, 3059, 3091, 3091, 3110, 3160, 3168, 3181, 3208, 3221, 3464
Zero-point energy: 621 kJ/mol
Entropy at 298.15 K (vibrations below 60 cm^-1 counted as 60): 515.1 J/(mol K)
Rotational constants (GHz): 0.922, 0.351, 0.286